Geometry and vibrations (computed, isolated molecules, Å, at the energy minimum)

FC(F)[C@H]1C=C[C@H](Oc2ccccc2)C=C1, C13H12F2O:

28
C13H12F2O
F -3.178 2.056 3.721
C -3.168 1.287 2.600
F -4.403 1.389 2.043
C -2.117 1.795 1.630
C -0.764 1.760 2.271
C 0.235 1.000 1.826
C 0.118 0.083 0.651
O 1.225 0.387 -0.205
C 1.628 -0.555 -1.106
C 2.720 -0.187 -1.896
C 3.221 -1.067 -2.840
C 2.644 -2.324 -3.013
C 1.560 -2.683 -2.228
C 1.041 -1.806 -1.274
C -1.178 0.246 -0.083
C -2.176 1.013 0.353
H -3.013 0.250 2.898
H -2.397 2.835 1.430
H -0.617 2.390 3.137
H 1.200 1.018 2.314
H 0.232 -0.948 1.002
H 3.156 0.790 -1.748
H 4.066 -0.770 -3.445
H 3.035 -3.009 -3.751
H 1.099 -3.653 -2.351
H 0.190 -2.114 -0.687
H -1.274 -0.278 -1.025
H -3.086 1.094 -0.226

Harmonic vibrations (cm^-1): 22, 35, 64, 94, 108, 151, 175, 232, 293, 310, 374, 410, 420, 438, 488, 515, 546, 576, 582, 593, 623, 655, 704, 744, 762, 764, 834, 848, 900, 911, 940, 973, 979, 997, 997, 1008, 1014, 1041, 1046, 1066, 1091, 1104, 1113, 1135, 1156, 1171, 1185, 1202, 1225, 1267, 1281, 1328, 1348, 1354, 1361, 1381, 1396, 1416, 1422, 1449, 1491, 1531, 1635, 1651, 1690, 1735, 3003, 3028, 3098, 3175, 3178, 3184, 3191, 3193, 3197, 3205, 3212, 3217
Zero-point energy: 139.0 kcal/mol
Entropy at 298.15 K (vibrations below 60 cm^-1 counted as 60): 484.6 J/(mol K)
Rotational constants (GHz): 1.811, 0.205, 0.193

CC#C[C@@H](O)CCOC, C7H12O2:

21
C7H12O2
C -2.973 0.604 -1.783
C -1.919 0.923 -0.825
C -1.059 1.191 -0.021
C 0.009 1.500 0.945
O -0.213 0.880 2.199
C 1.388 1.147 0.377
C 1.492 -0.279 -0.113
O 1.207 -1.162 0.962
C 1.200 -2.507 0.540
H -3.597 -0.206 -1.410
H -3.609 1.469 -1.960
H -2.549 0.294 -2.737
H -0.014 2.572 1.145
H 0.033 -0.046 2.085
H 2.125 1.329 1.160
H 1.610 1.810 -0.461
H 0.776 -0.453 -0.923
H 2.499 -0.482 -0.496
H 0.976 -3.121 1.407
H 0.440 -2.672 -0.229
H 2.176 -2.793 0.138

Harmonic vibrations (cm^-1): 11, 36, 91, 99, 135, 171, 227, 256, 292, 318, 346, 392, 468, 527, 544, 622, 780, 834, 914, 969, 1051, 1055, 1058, 1063, 1124, 1161, 1167, 1190, 1221, 1257, 1274, 1326, 1357, 1386, 1420, 1434, 1461, 1471, 1484, 1492, 1494, 1500, 1511, 1528, 2309, 2995, 3004, 3034, 3048, 3054, 3062, 3071, 3107, 3121, 3124, 3144, 3750
Zero-point energy: 113.4 kcal/mol
Entropy at 298.15 K (vibrations below 60 cm^-1 counted as 60): 434.2 J/(mol K)
Rotational constants (GHz): 1.966, 0.995, 0.811

COCCC(=N)OCC1CC1, C8H15NO2:

26
C8H15NO2
C -1.516 -3.031 -3.261
O -1.569 -2.248 -2.089
C -0.476 -2.523 -1.237
C -0.591 -1.685 0.016
C -0.406 -0.206 -0.203
N -0.603 0.467 -1.260
O 0.010 0.380 0.937
C 0.125 1.808 0.887
C 0.610 2.275 2.218
C 1.386 3.560 2.268
C 2.083 2.249 2.500
H -1.555 -4.097 -3.021
H -2.378 -2.768 -3.867
H -0.601 -2.832 -3.827
H -0.475 -3.586 -0.970
H 0.465 -2.306 -1.757
H -1.570 -1.847 0.471
H 0.154 -2.016 0.739
H -0.948 -0.150 -1.988
H 0.823 2.086 0.095
H -0.848 2.228 0.631
H -0.049 2.072 3.050
H 1.567 4.069 1.333
H 1.231 4.210 3.115
H 2.403 2.016 3.503
H 2.727 1.877 1.717

Harmonic vibrations (cm^-1): 22, 58, 70, 76, 113, 132, 181, 224, 252, 266, 292, 322, 398, 456, 522, 579, 681, 781, 820, 842, 854, 885, 915, 934, 954, 1018, 1022, 1047, 1054, 1057, 1078, 1106, 1135, 1147, 1170, 1188, 1202, 1210, 1214, 1226, 1258, 1289, 1294, 1340, 1368, 1426, 1433, 1460, 1473, 1475, 1483, 1501, 1510, 1512, 1523, 1528, 1709, 2985, 2999, 3022, 3049, 3056, 3059, 3096, 3108, 3146, 3146, 3150, 3174, 3232, 3245, 3518
Zero-point energy: 143.1 kcal/mol
Entropy at 298.15 K (vibrations below 60 cm^-1 counted as 60): 464.3 J/(mol K)
Rotational constants (GHz): 4.265, 0.366, 0.352

C[C@@H]1C[C@@H]2S[C@H](B(O)O)C[C@@H]12, C7H13BO2S:

24
C7H13BO2S
C -2.128 -2.127 -0.366
C -0.643 -1.896 -0.208
C -0.018 -1.955 1.228
C 0.974 -0.894 0.710
S 1.678 0.630 1.356
C 1.346 1.468 -0.313
B 0.562 2.779 0.077
O 1.144 3.833 0.726
O -0.760 2.878 -0.231
C 0.563 0.481 -1.235
C -0.104 -0.443 -0.246
H -2.395 -3.156 -0.122
H -2.448 -1.931 -1.389
H -2.689 -1.467 0.296
H -0.070 -2.541 -0.877
H 0.390 -2.898 1.581
H -0.714 -1.544 1.959
H 1.753 -1.417 0.151
H 2.323 1.692 -0.739
H 2.065 3.690 0.943
H -1.137 3.696 0.099
H -0.130 1.041 -1.860
H 1.256 -0.068 -1.874
H -0.819 0.149 0.335

Harmonic vibrations (cm^-1): 42, 46, 121, 153, 200, 204, 245, 290, 338, 396, 430, 446, 468, 503, 530, 540, 581, 635, 712, 734, 768, 847, 864, 915, 957, 972, 1004, 1022, 1035, 1043, 1080, 1080, 1114, 1127, 1150, 1172, 1189, 1223, 1236, 1239, 1270, 1304, 1310, 1337, 1373, 1402, 1415, 1422, 1436, 1495, 1501, 1502, 1504, 3017, 3031, 3041, 3053, 3058, 3070, 3073, 3107, 3109, 3114, 3140, 3850, 3886
Zero-point energy: 126.5 kcal/mol
Entropy at 298.15 K (vibrations below 60 cm^-1 counted as 60): 435.3 J/(mol K)
Rotational constants (GHz): 1.689, 0.636, 0.530

C[C@@H]1C[C@@H]2S[C@H](B(O)O)C[C@H]12, C7H13BO2S:

24
C7H13BO2S
C -2.117 -1.112 1.406
C -1.886 0.248 0.786
C -1.926 0.397 -0.754
C -0.785 1.434 -0.631
S 0.693 1.324 -1.673
C 1.716 0.592 -0.349
B 2.751 -0.455 -0.929
O 3.876 -0.713 -0.210
O 2.519 -1.146 -2.078
C 0.702 -0.094 0.582
C -0.463 0.872 0.771
H -3.146 -1.435 1.243
H -1.463 -1.867 0.971
H -1.940 -1.091 2.482
H -2.570 0.974 1.229
H -1.586 -0.506 -1.259
H -2.857 0.733 -1.205
H -1.153 2.457 -0.619
H 2.224 1.392 0.190
H 4.413 -1.393 -0.623
H 1.713 -0.835 -2.505
H 1.168 -0.368 1.528
H 0.353 -1.013 0.104
H -0.235 1.605 1.545

Harmonic vibrations (cm^-1): 52, 65, 97, 154, 197, 229, 239, 298, 343, 350, 440, 447, 493, 534, 571, 623, 671, 679, 701, 718, 828, 871, 887, 898, 916, 956, 984, 997, 1029, 1033, 1064, 1079, 1122, 1137, 1144, 1175, 1190, 1225, 1242, 1255, 1273, 1292, 1296, 1330, 1374, 1383, 1390, 1418, 1447, 1484, 1496, 1504, 1507, 3032, 3039, 3054, 3066, 3066, 3075, 3098, 3104, 3106, 3113, 3130, 3770, 3851
Zero-point energy: 126.7 kcal/mol
Entropy at 298.15 K (vibrations below 60 cm^-1 counted as 60): 433.7 J/(mol K)
Rotational constants (GHz): 1.648, 0.629, 0.541

CC#CCSSCCN, C6H11NS2:

20
C6H11NS2
C -0.886 -0.918 -3.145
C 0.108 -1.264 -2.134
C 0.926 -1.538 -1.291
C 1.901 -1.864 -0.262
S 2.040 -0.606 1.055
S 0.239 -0.730 1.985
C -0.777 0.484 1.087
C -0.331 1.924 1.304
N -0.382 2.409 2.673
H -0.404 -0.576 -4.059
H -1.537 -0.121 -2.787
H -1.507 -1.779 -3.387
H 2.906 -1.925 -0.683
H 1.669 -2.818 0.208
H -1.783 0.326 1.484
H -0.773 0.215 0.032
H -0.955 2.572 0.686
H 0.691 2.032 0.938
H 0.182 1.815 3.267
H -1.327 2.362 3.030

Harmonic vibrations (cm^-1): 25, 28, 47, 57, 108, 160, 170, 200, 234, 268, 303, 340, 366, 458, 473, 522, 652, 690, 762, 828, 864, 879, 908, 1019, 1056, 1057, 1096, 1149, 1174, 1202, 1235, 1263, 1300, 1385, 1397, 1420, 1454, 1456, 1490, 1492, 1496, 1668, 2317, 3038, 3045, 3046, 3052, 3092, 3111, 3116, 3118, 3126, 3495, 3580
Zero-point energy: 101.9 kcal/mol
Entropy at 298.15 K (vibrations below 60 cm^-1 counted as 60): 467.0 J/(mol K)
Rotational constants (GHz): 1.433, 0.726, 0.548